Electron affinities of radicals, calculated (gas phase, 298.15 K, from a machine-learned potential, ±3 kJ/mol)

radical: anion, electron affinity (kJ/mol)
CS(=O)(=O)[C]1CC(=O)N(c2ccccc2)C1: CS(=O)(=O)[C-]1CC(=O)N(c2ccccc2)C1, 238.7
CS(=O)(=O)C1[CH]C(=O)N(c2ccccc2)C1: CS(=O)(=O)C1[CH-]C(=O)N(c2ccccc2)C1, 255.1
[CH2]S(=O)(=O)C1CC(=O)N(c2ccccc2)C1: [CH2-]S(=O)(=O)C1CC(=O)N(c2ccccc2)C1, 269.1